Conformers of CC(=O)NCOC(=O)[C@@H]1C[C@@H](C)S1, computed (isolated molecules, atoms numbered as in the SMILES, hydrogens last, from a machine-learned potential, ±0.004 eV):

{"conformer": "1", "shape": "C1-C2-N4-C5 -174°; C2-N4-C5-O6 91°; N4-C5-O6-C7 67°; C5-O6-C7-O8 3°; O6-C7-C9-C10 -171°", "relative_energy_ev": 0.000}
{"conformer": "2", "shape": "C1-C2-N4-C5 174°; C2-N4-C5-O6 -92°; N4-C5-O6-C7 -69°; C5-O6-C7-O8 5°; O6-C7-C9-C10 -172°", "relative_energy_ev": 0.008}
{"conformer": "3", "shape": "C1-C2-N4-C5 -173°; C2-N4-C5-O6 89°; N4-C5-O6-C7 69°; C5-O6-C7-O8 -4°; O6-C7-C9-C10 24°", "relative_energy_ev": 0.032}
{"conformer": "4", "shape": "C1-C2-N4-C5 -176°; C2-N4-C5-O6 88°; N4-C5-O6-C7 69°; C5-O6-C7-O8 -3°; O6-C7-C9-C10 24°", "relative_energy_ev": 0.033}
{"conformer": "5", "shape": "C1-C2-N4-C5 -174°; C2-N4-C5-O6 90°; N4-C5-O6-C7 69°; C5-O6-C7-O8 -4°; O6-C7-C9-C10 18°", "relative_energy_ev": 0.095}